**Conformers (computed, gas phase, atoms numbered as in the SMILES, hydrogens last, from a machine-learned potential, ±0.004 eV)**

C#CCOc1cccc(C(C)(C)C)c1

conformer  shape                                                  energy above the lowest (eV)
1          C2-C3-O4-C5 74°; C3-O4-C5-C6 175°; C8-C9-C10-C11 117°  0.000
2          C2-C3-O4-C5 75°; C3-O4-C5-C6 -6°; C8-C9-C10-C11 -179°  0.010
3          C2-C3-O4-C5 74°; C3-O4-C5-C6 -2°; C8-C9-C10-C11 120°   0.016
4          C2-C3-O4-C5 180°; C3-O4-C5-C6 0°; C8-C9-C10-C11 -180°  0.032
5          C2-C3-O4-C5 -180°; C3-O4-C5-C6 0°; C8-C9-C10-C11 0°    0.040

CC(C)(C)C(=S)Cc1ccc(F)cc1

conformer  shape                                                energy above the lowest (eV)
1          C1-C2-C5-S6 16°; C2-C5-C7-C8 90°; C5-C7-C8-C9 51°    0.000
2          C1-C2-C5-S6 -33°; C2-C5-C7-C8 74°; C5-C7-C8-C9 59°   0.004
3          C1-C2-C5-S6 103°; C2-C5-C7-C8 162°; C5-C7-C8-C9 94°  0.024

N#C[C@@]1(C[C@@H](Cl)OCO)CCCN1

conformer  shape                                                                                       energy above the lowest (eV)
1          C2-C3-C4-C5 55°; C3-C4-C5-Cl6 162°; C4-C5-O7-C8 151°; C5-O7-C8-O9 -67°; O7-C8-O9-H19 -63°   0.000
2          C2-C3-C4-C5 57°; C3-C4-C5-Cl6 161°; C4-C5-O7-C8 150°; C5-O7-C8-O9 -66°; O7-C8-O9-H19 -63°   0.085
3          C2-C3-C4-C5 47°; C3-C4-C5-Cl6 69°; C4-C5-O7-C8 174°; C5-O7-C8-O9 99°; O7-C8-O9-H19 -66°     0.137
4          C2-C3-C4-C5 73°; C3-C4-C5-Cl6 176°; C4-C5-O7-C8 178°; C5-O7-C8-O9 -51°; O7-C8-O9-H19 96°    0.140
5          C2-C3-C4-C5 -55°; C3-C4-C5-Cl6 -67°; C4-C5-O7-C8 165°; C5-O7-C8-O9 -67°; O7-C8-O9-H19 -70°  0.154

COc1ccccc1Nc1ccccc1

conformer  shape                                                    energy above the lowest (eV)
1          C1-O2-C3-C4 -1°; C7-C8-N9-C10 -26°; C8-N9-C10-C11 160°   0.000
2          C1-O2-C3-C4 2°; C7-C8-N9-C10 -36°; C8-N9-C10-C11 -16°    0.000
3          C1-O2-C3-C4 -91°; C7-C8-N9-C10 25°; C8-N9-C10-C11 -158°  0.089
4          C1-O2-C3-C4 -4°; C7-C8-N9-C10 119°; C8-N9-C10-C11 -178°  0.108